## Conformers (calculated, isolated molecules, atoms numbered as in the SMILES, hydrogens last, from a machine-learned potential, ±0.1 kcal/mol)

### NC/C=C/C=N\Br

conformer,shape,energy above the lowest (kcal/mol)
1,H8-N1-C2-C3 -60°; N1-C2-C3-C4 0°; C3-C4-C5-N6 180°,0.00
2,H8-N1-C2-C3 -69°; N1-C2-C3-C4 -4°; C3-C4-C5-N6 -179°,0.22
3,H8-N1-C2-C3 69°; N1-C2-C3-C4 -125°; C3-C4-C5-N6 -179°,0.35
4,H8-N1-C2-C3 -63°; N1-C2-C3-C4 -117°; C3-C4-C5-N6 -180°,0.62
5,H8-N1-C2-C3 177°; N1-C2-C3-C4 -124°; C3-C4-C5-N6 -179°,2.04

### NC/C=C\C=N/Br

conformer,shape,energy above the lowest (kcal/mol)
1,H8-N1-C2-C3 70°; N1-C2-C3-C4 -129°; C3-C4-C5-N6 -178°,0.00
2,H8-N1-C2-C3 -63°; N1-C2-C3-C4 -118°; C3-C4-C5-N6 -179°,0.19
3,H8-N1-C2-C3 -176°; N1-C2-C3-C4 -55°; C3-C4-C5-N6 -172°,0.97
4,H8-N1-C2-C3 -171°; N1-C2-C3-C4 -103°; C3-C4-C5-N6 -173°,1.60

### NC/C=C\C=N\Br

conformer,shape,energy above the lowest (kcal/mol)
1,H8-N1-C2-C3 -172°; N1-C2-C3-C4 -127°; C3-C4-C5-N6 -178°,0.00
2,H8-N1-C2-C3 -54°; N1-C2-C3-C4 -85°; C3-C4-C5-N6 27°,1.38
3,H8-N1-C2-C3 73°; N1-C2-C3-C4 -155°; C3-C4-C5-N6 -21°,1.49
4,H8-N1-C2-C3 171°; N1-C2-C3-C4 101°; C3-C4-C5-N6 179°,1.52
5,H8-N1-C2-C3 -170°; N1-C2-C3-C4 -93°; C3-C4-C5-N6 34°,1.56

### CC(=O)CC1=C[C@H](C=O)C1

conformer,shape,energy above the lowest (kcal/mol)
1,C1-C2-C4-C5 -176°; C2-C4-C5-C6 116°; C6-C7-C8-O9 128°,0.00
2,C1-C2-C4-C5 -53°; C2-C4-C5-C6 119°; C6-C7-C8-O9 -90°,0.84
3,C1-C2-C4-C5 -177°; C2-C4-C5-C6 -116°; C6-C7-C8-O9 -105°,0.97
4,C1-C2-C4-C5 84°; C2-C4-C5-C6 -110°; C6-C7-C8-O9 -106°,1.27
5,C1-C2-C4-C5 50°; C2-C4-C5-C6 95°; C6-C7-C8-O9 -99°,1.40

### CN(C(=O)c1ccccc1)c1cncnn1

conformer,shape,energy above the lowest (kcal/mol)
1,C1-N2-C3-O4 -149°; N2-C3-C5-C6 -146°; C1-N2-C11-C12 -171°,0.00
2,C1-N2-C3-O4 15°; N2-C3-C5-C6 -143°; C1-N2-C11-C12 -140°,0.10
3,C1-N2-C3-O4 -10°; N2-C3-C5-C6 -37°; C1-N2-C11-C12 -46°,2.57

### CN(CC(C)(C)C)C(=O)Cc1ccccc1

conformer,shape,energy above the lowest (kcal/mol)
1,C1-N2-C3-C4 -92°; N2-C3-C4-C5 179°; C1-N2-C8-O9 -174°; N2-C8-C10-C11 80°; C8-C10-C11-C12 -130°,0.00
2,C1-N2-C3-C4 -94°; N2-C3-C4-C5 -62°; C1-N2-C8-O9 -173°; N2-C8-C10-C11 78°; C8-C10-C11-C12 47°,0.01
3,C1-N2-C3-C4 -99°; N2-C3-C4-C5 -62°; C1-N2-C8-O9 -168°; N2-C8-C10-C11 -76°; C8-C10-C11-C12 -45°,0.58
4,C1-N2-C3-C4 85°; N2-C3-C4-C5 -59°; C1-N2-C8-O9 -5°; N2-C8-C10-C11 -79°; C8-C10-C11-C12 -44°,0.83
5,C1-N2-C3-C4 -66°; N2-C3-C4-C5 -165°; C1-N2-C8-O9 7°; N2-C8-C10-C11 -84°; C8-C10-C11-C12 -50°,1.10